**Geometry and vibrations, computed (isolated molecules, Å, at the energy minimum)**

C[C@@](F)(OC(=O)[C@@H]1CCCC[C@H]1CCO)c1nc(NC#N)no1, C14H19FN4O4:

Vibrational wavenumbers, cm⁻¹: 16, 23, 37, 51, 54, 70, 89, 99, 112, 116, 135, 154, 172, 182, 197, 211, 217, 252, 272, 286, 292, 309, 315, 324, 330, 374, 392, 406, 425, 469, 487, 494, 504, 526, 565, 579, 652, 704, 745, 761, 776, 789, 799, 808, 863, 877, 886, 921, 936, 946, 965, 970, 1004, 1016, 1030, 1044, 1053, 1066, 1074, 1085, 1106, 1124, 1142, 1147, 1172, 1176, 1208, 1224, 1225, 1238, 1253, 1265, 1281, 1294, 1311, 1324, 1325, 1328, 1347, 1368, 1378, 1381, 1385, 1392, 1397, 1403, 1419, 1472, 1486, 1490, 1491, 1492, 1495, 1498, 1508, 1532, 1537, 1614, 1650, 1817, 2315, 3005, 3010, 3020, 3023, 3027, 3033, 3034, 3054, 3063, 3065, 3075, 3080, 3081, 3087, 3089, 3159, 3164, 3655, 3854
Zero-point energy: 211.4 kcal/mol
Entropy at 298.15 K (vibrations below 60 cm^-1 counted as 60): 665.6 J/(mol K)
Rotational constants (GHz): 0.412, 0.149, 0.123

42
C[C@@](F)(OC(=O)[C@@H]1CCCC[C@H]1CCO)c1nc(NC#N)no1 C14H19FN4O4
C 0.82 -0.75 3.16
C 1.07 -1.13 1.72
F 0.88 -2.48 1.57
O 0.13 -0.44 0.94
C 0.28 -0.51 -0.43
O 1.17 -1.13 -0.94
C -0.75 0.33 -1.12
C -0.36 1.80 -0.89
C -1.31 2.74 -1.62
C -2.75 2.49 -1.19
C -3.13 1.04 -1.41
C -2.20 0.05 -0.69
C -2.67 -1.37 -1.00
C -2.07 -2.48 -0.15
O -2.80 -3.66 -0.44
C 2.48 -0.80 1.30
N 2.95 0.39 1.10
C 4.26 0.09 0.84
N 5.15 1.11 0.55
C 6.45 0.91 0.31
N 7.58 0.76 0.11
N 4.60 -1.16 0.90
O 3.37 -1.78 1.22
H 0.98 0.31 3.28
H 1.51 -1.31 3.79
H -0.20 -1.01 3.41
H -0.65 0.10 -2.18
H -0.40 2.01 0.18
H 0.67 1.96 -1.22
H -1.22 2.58 -2.70
H -1.02 3.78 -1.43
H -2.85 2.74 -0.13
H -3.43 3.15 -1.73
H -4.15 0.86 -1.08
H -3.11 0.82 -2.49
H -2.28 0.23 0.38
H -3.75 -1.42 -0.86
H -2.48 -1.60 -2.06
H -2.15 -2.22 0.91
H -1.01 -2.63 -0.38
H -2.35 -4.40 -0.03
H 4.78 2.04 0.52

C[C@@](F)(OC(=O)[C@H]1CCCC[C@@H]1CCO)c1nc(NC#N)no1, C14H19FN4O4:

Vibrational wavenumbers, cm⁻¹: 16, 22, 39, 52, 61, 76, 88, 99, 118, 144, 163, 174, 187, 194, 219, 229, 268, 272, 284, 314, 332, 335, 336, 352, 381, 396, 421, 425, 442, 469, 481, 494, 518, 525, 548, 575, 656, 712, 737, 767, 779, 794, 812, 822, 868, 878, 905, 914, 930, 947, 958, 970, 975, 1014, 1019, 1032, 1035, 1068, 1081, 1098, 1116, 1135, 1143, 1146, 1151, 1166, 1190, 1203, 1213, 1237, 1242, 1256, 1290, 1300, 1317, 1334, 1357, 1363, 1369, 1380, 1392, 1395, 1399, 1410, 1419, 1421, 1427, 1436, 1461, 1474, 1486, 1490, 1492, 1496, 1498, 1508, 1525, 1618, 1666, 1776, 2316, 3006, 3010, 3022, 3024, 3029, 3031, 3033, 3052, 3068, 3073, 3078, 3081, 3082, 3088, 3094, 3165, 3177, 3641, 3792
Zero-point energy: 212.1 kcal/mol
Entropy at 298.15 K (vibrations below 60 cm^-1 counted as 60): 649.0 J/(mol K)
Rotational constants (GHz): 0.463, 0.155, 0.135

42
C[C@@](F)(OC(=O)[C@H]1CCCC[C@@H]1CCO)c1nc(NC#N)no1 C14H19FN4O4
C 1.73 0.48 -2.94
C 2.07 -0.35 -1.74
F 3.43 -0.47 -1.64
O 1.72 0.28 -0.51
C 0.40 0.37 -0.21
O -0.45 -0.12 -0.90
C 0.19 1.24 1.00
C 0.13 2.68 0.43
C -0.15 3.70 1.52
C -1.45 3.36 2.23
C -1.38 1.96 2.82
C -1.08 0.88 1.78
C -0.99 -0.46 2.52
C -0.86 -1.72 1.68
O -1.93 -1.90 0.77
C 1.52 -1.75 -1.81
N 1.01 -2.34 -2.84
C 0.72 -3.57 -2.32
N 0.15 -4.57 -3.06
C -0.25 -4.38 -4.33
N -0.59 -4.25 -5.43
N 1.03 -3.74 -1.06
O 1.58 -2.50 -0.71
H 0.65 0.59 -3.02
H 2.20 1.45 -2.82
H 2.11 -0.01 -3.83
H 1.06 1.15 1.65
H -0.67 2.72 -0.31
H 1.07 2.90 -0.07
H 0.67 3.71 2.24
H -0.20 4.70 1.08
H -1.66 4.09 3.02
H -2.28 3.42 1.52
H -0.60 1.94 3.59
H -2.32 1.71 3.32
H -1.91 0.84 1.08
H -0.14 -0.43 3.21
H -1.89 -0.56 3.13
H -0.87 -2.59 2.34
H 0.10 -1.75 1.15
H -1.78 -1.30 0.04
H -0.10 -5.42 -2.59